Calculated bond dissociation enthalpy by substituent (gas phase, 298.15 K, ±0.02 eV)

{"substituent": "4-pyridyl", "molecule": "C=CCOC(=O)Cc1ccncc1", "product": "[CH]=CCOC(=O)Cc1ccncc1 + [H]", "bond_dissociation_enthalpy_ev": 4.823}
{"substituent": "cyclopropyl", "molecule": "C=CCOC(=O)CC1CC1", "product": "[CH]=CCOC(=O)CC1CC1 + [H]", "bond_dissociation_enthalpy_ev": 4.825}
{"substituent": "H", "molecule": "C=CCOC(C)=O", "product": "[CH]=CCOC(C)=O + [H]", "bond_dissociation_enthalpy_ev": 4.825}
{"substituent": "allyl", "molecule": "C=CCCC(=O)OCC=C", "product": "[CH]=CCOC(=O)CCC=C + [H]", "bond_dissociation_enthalpy_ev": 4.825}
{"substituent": "oxiranyl", "molecule": "C=CCOC(=O)CC1CO1", "product": "[CH]=CCOC(=O)CC1CO1 + [H]", "bond_dissociation_enthalpy_ev": 4.826}
{"substituent": "propynyl", "molecule": "C=CCOC(=O)CC#CC", "product": "[CH]=CCOC(=O)CC#CC + [H]", "bond_dissociation_enthalpy_ev": 4.826}
{"substituent": "methoxycarbonyl", "molecule": "C=CCOC(=O)CC(=O)OC", "product": "[CH]=CCOC(=O)CC(=O)OC + [H]", "bond_dissociation_enthalpy_ev": 4.827}
{"substituent": "fluoromethyl", "molecule": "C=CCOC(=O)CCF", "product": "[CH]=CCOC(=O)CCF + [H]", "bond_dissociation_enthalpy_ev": 4.828}
{"substituent": "methoxy", "molecule": "C=CCOC(=O)COC", "product": "[CH]=CCOC(=O)COC + [H]", "bond_dissociation_enthalpy_ev": 4.829}
{"substituent": "fluoro", "molecule": "C=CCOC(=O)CF", "product": "[CH]=CCOC(=O)CF + [H]", "bond_dissociation_enthalpy_ev": 4.830}
{"substituent": "2-oxopropyl", "molecule": "C=CCOC(=O)CCC(C)=O", "product": "[CH]=CCOC(=O)CCC(C)=O + [H]", "bond_dissociation_enthalpy_ev": 4.831}
{"substituent": "formyl", "molecule": "C=CCOC(=O)CC=O", "product": "[CH]=CCOC(=O)CC=O + [H]", "bond_dissociation_enthalpy_ev": 4.832}
{"substituent": "trifluoromethoxy", "molecule": "C=CCOC(=O)COC(F)(F)F", "product": "[CH]=CCOC(=O)COC(F)(F)F + [H]", "bond_dissociation_enthalpy_ev": 4.832}
{"substituent": "cyano", "molecule": "C=CCOC(=O)CC#N", "product": "[CH]=CCOC(=O)CC#N + [H]", "bond_dissociation_enthalpy_ev": 4.832}
{"substituent": "bromo", "molecule": "C=CCOC(=O)CBr", "product": "[CH]=CCOC(=O)CBr + [H]", "bond_dissociation_enthalpy_ev": 4.833}
{"substituent": "nitro", "molecule": "C=CCOC(=O)C[N+](=O)[O-]", "product": "[CH]=CCOC(=O)C[N+](=O)[O-] + [H]", "bond_dissociation_enthalpy_ev": 4.834}
{"substituent": "4-aminophenyl", "molecule": "C=CCOC(=O)Cc1ccc(N)cc1", "product": "[CH]=CCOC(=O)Cc1ccc(N)cc1 + [H]", "bond_dissociation_enthalpy_ev": 4.835}
{"substituent": "isopropenyl", "molecule": "C=CCOC(=O)CC(=C)C", "product": "[CH]=CCOC(=O)CC(=C)C + [H]", "bond_dissociation_enthalpy_ev": 4.836}
{"substituent": "aminomethyl", "molecule": "C=CCOC(=O)CCN", "product": "[CH]=CCOC(=O)CCN + [H]", "bond_dissociation_enthalpy_ev": 4.839}
{"substituent": "silyl", "molecule": "C=CCOC(=O)C[SiH3]", "product": "[CH]=CCOC(=O)C[SiH3] + [H]", "bond_dissociation_enthalpy_ev": 4.841}
{"substituent": "difluoromethyl", "molecule": "C=CCOC(=O)CC(F)F", "product": "[CH]=CCOC(=O)CC(F)F + [H]", "bond_dissociation_enthalpy_ev": 4.843}
{"substituent": "tert-butyl", "molecule": "C=CCOC(=O)CC(C)(C)C", "product": "[CH]=CCOC(=O)CC(C)(C)C + [H]", "bond_dissociation_enthalpy_ev": 4.844}
{"substituent": "cyclobutyl", "molecule": "C=CCOC(=O)CC1CCC1", "product": "[CH]=CCOC(=O)CC1CCC1 + [H]", "bond_dissociation_enthalpy_ev": 4.844}
{"substituent": "carbamoyl", "molecule": "C=CCOC(=O)CC(N)=O", "product": "[CH]=CCOC(=O)CC(N)=O + [H]", "bond_dissociation_enthalpy_ev": 4.844}
{"substituent": "methoxymethyl", "molecule": "C=CCOC(=O)CCOC", "product": "[CH]=CCOC(=O)CCOC + [H]", "bond_dissociation_enthalpy_ev": 4.845}
{"substituent": "2-thienyl", "molecule": "C=CCOC(=O)Cc1cccs1", "product": "[CH]=CCOC(=O)Cc1cccs1 + [H]", "bond_dissociation_enthalpy_ev": 4.845}
{"substituent": "amino", "molecule": "C=CCOC(=O)CN", "product": "[CH]=CCOC(=O)CN + [H]", "bond_dissociation_enthalpy_ev": 4.846}
{"substituent": "cyanomethyl", "molecule": "C=CCOC(=O)CCC#N", "product": "[CH]=CCOC(=O)CCC#N + [H]", "bond_dissociation_enthalpy_ev": 4.846}
{"substituent": "isopropyl", "molecule": "C=CCOC(=O)CC(C)C", "product": "[CH]=CCOC(=O)CC(C)C + [H]", "bond_dissociation_enthalpy_ev": 4.846}
{"substituent": "4-methoxyphenyl", "molecule": "C=CCOC(=O)Cc1ccc(OC)cc1", "product": "[CH]=CCOC(=O)Cc1ccc(OC)cc1 + [H]", "bond_dissociation_enthalpy_ev": 4.848}
{"substituent": "vinyl", "molecule": "C=CCOC(=O)CC=C", "product": "[CH]=CCOC(=O)CC=C + [H]", "bond_dissociation_enthalpy_ev": 4.849}
{"substituent": "phenoxy", "molecule": "C=CCOC(=O)COc1ccccc1", "product": "[CH]=CCOC(=O)COc1ccccc1 + [H]", "bond_dissociation_enthalpy_ev": 4.850}
{"substituent": "4-fluorophenyl", "molecule": "C=CCOC(=O)Cc1ccc(F)cc1", "product": "[CH]=CCOC(=O)Cc1ccc(F)cc1 + [H]", "bond_dissociation_enthalpy_ev": 4.852}
{"substituent": "4-(trifluoromethyl)phenyl", "molecule": "C=CCOC(=O)Cc1ccc(C(F)(F)F)cc1", "product": "[CH]=CCOC(=O)Cc1ccc(C(F)(F)F)cc1 + [H]", "bond_dissociation_enthalpy_ev": 4.856}
{"substituent": "4-nitrophenyl", "molecule": "C=CCOC(=O)Cc1ccc([N+](=O)[O-])cc1", "product": "[CH]=CCOC(=O)Cc1ccc([N+](=O)[O-])cc1 + [H]", "bond_dissociation_enthalpy_ev": 4.856}
{"substituent": "2-furyl", "molecule": "C=CCOC(=O)Cc1ccco1", "product": "[CH]=CCOC(=O)Cc1ccco1 + [H]", "bond_dissociation_enthalpy_ev": 4.860}
{"substituent": "methylthio", "molecule": "C=CCOC(=O)CSC", "product": "[CH]=CCOC(=O)CSC + [H]", "bond_dissociation_enthalpy_ev": 4.867}
{"substituent": "methylsulfonyl", "molecule": "C=CCOC(=O)CS(C)(=O)=O", "product": "[CH]=CCOC(=O)CS(C)(=O)=O + [H]", "bond_dissociation_enthalpy_ev": 4.868}
{"substituent": "4-cyanophenyl", "molecule": "C=CCOC(=O)Cc1ccc(C#N)cc1", "product": "[CH]=CCOC(=O)Cc1ccc(C#N)cc1 + [H]", "bond_dissociation_enthalpy_ev": 4.874}
{"substituent": "dihydroxyboryl", "molecule": "C=CCOC(=O)CB(O)O", "product": "[CH]=CCOC(=O)CB(O)O + [H]", "bond_dissociation_enthalpy_ev": 4.899}

{"substituent": "propynyl", "molecule": "CC#CC=C=COc1ccccc1", "product": "CC#C[C]=C=COc1ccccc1 + [H]", "bond_dissociation_enthalpy_ev": 3.472}
{"substituent": "methyl", "molecule": "CC=C=COc1ccccc1", "product": "C[C]=C=COc1ccccc1 + [H]", "bond_dissociation_enthalpy_ev": 3.682}
{"substituent": "2-oxopropyl", "molecule": "CC(=O)CC=C=COc1ccccc1", "product": "CC(=O)C[C]=C=COc1ccccc1 + [H]", "bond_dissociation_enthalpy_ev": 3.724}
{"substituent": "cyclopropyl", "molecule": "C(=COc1ccccc1)=CC1CC1", "product": "[C](=C=COc1ccccc1)C1CC1 + [H]", "bond_dissociation_enthalpy_ev": 3.727}
{"substituent": "aminomethyl", "molecule": "NCC=C=COc1ccccc1", "product": "NC[C]=C=COc1ccccc1 + [H]", "bond_dissociation_enthalpy_ev": 3.761}
{"substituent": "H", "molecule": "C=C=COc1ccccc1", "product": "[CH]=C=COc1ccccc1 + [H]", "bond_dissociation_enthalpy_ev": 3.782}
{"substituent": "propargyl", "molecule": "C#CCC=C=COc1ccccc1", "product": "C#CC[C]=C=COc1ccccc1 + [H]", "bond_dissociation_enthalpy_ev": 3.799}
{"substituent": "fluoro", "molecule": "FC=C=COc1ccccc1", "product": "F[C]=C=COc1ccccc1 + [H]", "bond_dissociation_enthalpy_ev": 4.430}